Computed geometry (gas phase, Å, at the energy minimum):

C#CC=C=CCc1ccc([N+](=O)[O-])cc1, C12H9NO2:

24
C#CC=C=CCc1ccc([N+](=O)[O-])cc1
C -1.743 3.657 -0.333
C -0.946 3.103 0.384
C 0.027 2.460 1.206
C -0.262 1.431 1.973
C -0.558 0.380 2.689
C -0.493 -1.038 2.165
C -0.056 -1.104 0.730
C 1.250 -1.460 0.398
C 1.673 -1.468 -0.924
C 0.766 -1.111 -1.908
N 1.204 -1.110 -3.308
O 0.383 -0.800 -4.159
O 2.363 -1.420 -3.540
C -0.541 -0.752 -1.615
C -0.943 -0.751 -0.288
H -2.447 4.142 -0.961
H 1.042 2.839 1.177
H -0.882 0.514 3.715
H -1.482 -1.489 2.276
H 0.187 -1.617 2.791
H 1.945 -1.731 1.181
H 2.679 -1.740 -1.199
H -1.211 -0.477 -2.413
H -1.954 -0.459 -0.038

Rotational constants (GHz): 0.894, 0.389, 0.308

C#CCC=C=CB(O)O, C6H7BO2:

16
C#CCC=C=CB(O)O
C -0.813 3.447 -0.400
C -0.212 2.532 -0.904
C 0.488 1.397 -1.505
C -0.315 0.122 -1.379
C 0.113 -0.926 -0.724
C 0.512 -1.926 0.024
B 0.146 -1.959 1.542
O 0.571 -3.016 2.284
O -0.575 -0.974 2.147
H -1.334 4.260 0.041
H 1.457 1.266 -1.024
H 0.675 1.612 -2.558
H -1.284 0.093 -1.862
H 1.097 -2.721 -0.423
H 0.299 -2.936 3.201
H -0.823 -0.272 1.541

Rotational constants (GHz): 3.420, 0.717, 0.616